Computed isomers (isolated molecules, 298.15 K)

C5H7NO3S (±0.009 eV):

| isomer | enthalpy above the lowest of these (eV) |
| --- | --- |
| C[S@@](=O)[C@H]1NC(=O)[C@H]1C=O | 0.108 |
| C[S@@](=O)[C@@H]1NC(=O)[C@@H]1C=O | 0.078 |
| C[S@@](=O)[C@@H]1NC(=O)[C@H]1C=O | 0.047 |
| C[S@@](=O)[C@H]1NC(=O)[C@@H]1C=O | 0.000 |

C7H5N7 (±0.01 eV):

| isomer | enthalpy above the lowest of these (eV) |
| --- | --- |
| C#Cn1cnnc1/N=C\n1nccn1 | 0.189 |
| C#Cn1cnnc1/N=C/n1nccn1 | 0.000 |

C5H11NO2 (±0.008 eV):

| isomer | enthalpy above the lowest of these (eV) |
| --- | --- |
| CC/C(COC)=N/O | 0.015 |
| CC/C(COC)=N\O | 0.000 |

C8H16ClN (±0.009 eV):

| isomer | enthalpy above the lowest of these (eV) |
| --- | --- |
| NC[C@H]1CC[C@@H](CCl)CC1 | 0.059 |
| NC[C@H]1CC[C@H](CCl)CC1 | 0.000 |

C11H13BO5 (±0.012 eV):

| isomer | enthalpy above the lowest of these (eV) |
| --- | --- |
| COc1ccc([C@@H]2COC(=O)[C@@H]2B(O)O)cc1 | 0.004 |
| COc1ccc([C@@H]2COC(=O)[C@H]2B(O)O)cc1 | 0.000 |

C11H12O2S (±0.01 eV):

| isomer | enthalpy above the lowest of these (eV) |
| --- | --- |
| C=CC[C@@H](O)/C=C\C(=O)c1cccs1 | 0.008 |
| C=CC[C@@H](O)/C=C/C(=O)c1cccs1 | 0.000 |

C5H2F3N3 (±0.02 eV):

| isomer | enthalpy above the lowest of these (eV) |
| --- | --- |
| N#Cc1cc(C(F)(F)F)[nH]n1 | 0.531 |
| N#Cc1cc(C(F)(F)F)n[nH]1 | 0.513 |
| N#Cc1c[nH]nc1C(F)(F)F | 0.473 |
| N#Cc1cnc(C(F)(F)F)[nH]1 | 0.037 |
| N#Cc1nc(C(F)(F)F)c[nH]1 | 0.006 |
| N#Cc1c[nH]c(C(F)(F)F)n1 | 0.000 |

C16H25ClN2O3S2 (±0.015 eV):

| isomer | enthalpy above the lowest of these (eV) |
| --- | --- |
| C#C[C@@H]1CC[C@@H](Cl)[C@H](C)[C@]2(N(C)C)[C@H](S(C)(=O)=O)CS[C@@]12/C=N\O | 0.591 |
| C#C[C@@H]1CC[C@H](Cl)[C@@H](C)[C@@]2(N(C)C)[C@@H](S(C)(=O)=O)CS[C@@]12/C=N/O | 0.476 |
| C#C[C@@H]1CC[C@@H](Cl)[C@H](C)[C@]2(N(C)C)[C@H](S(C)(=O)=O)CS[C@]12/C=N/O | 0.372 |
| C#C[C@@H]1CC[C@@H](Cl)[C@H](C)[C@]2(N(C)C)[C@@H](S(C)(=O)=O)CS[C@@]12/C=N/O | 0.000 |